**Heats of reaction, computed (gas phase, 298.15 K, from a machine-learned potential, ±3 kJ/mol)**

| reaction | ΔH (kJ/mol) |
| --- | --- |
| NCc1coc(S)n1 + ClCl -> NCc1nc(S)oc1Cl + Cl | -103 |
| NCc1coc(S)n1 + O[N+](=O)[O-] -> NCc1nc(S)oc1[N+](=O)[O-] + O | -95 |
| NCc1coc(S)n1 + ClCl -> NC(Cl)c1coc(S)n1 + Cl | -139 |
| NCc1coc(S)n1 + C -> CN + Cc1coc(S)n1 | 17 |
| NCc1nc(Br)co1 + O[N+](=O)[O-] -> NCc1nc(Br)c([N+](=O)[O-])o1 + O | -86 |
| NCc1nc(Br)co1 + C -> CN + Cc1nc(Br)co1 | 14 |
| NCc1nc(Br)co1 + ClCl -> NCc1nc(Br)c(Cl)o1 + Cl | -104 |
| NCc1nc(Br)co1 + ClCl -> NC(Cl)c1nc(Br)co1 + Cl | -131 |
| NCc1nc(C(F)(F)F)co1 + C -> Cc1coc(CN)n1 + FC(F)F | 8 |
| NCc1nc(C(F)(F)F)co1 + C -> CN + Cc1nc(C(F)(F)F)co1 | 14 |
| NCc1nc(C(F)(F)F)co1 + ClCl -> NCc1nc(C(F)(F)F)c(Cl)o1 + Cl | -99 |
| NCc1nc(C(F)(F)F)co1 + O[N+](=O)[O-] -> NCc1nc(C(F)(F)F)c([N+](=O)[O-])o1 + O | -70 |
| NCc1nc(C(N)=O)co1 + ClCl -> NC(=O)c1coc(C(N)Cl)n1 + Cl | -129 |
| NCc1nc(C(N)=O)co1 + O[N+](=O)[O-] -> NCc1nc(C(N)=O)c([N+](=O)[O-])o1 + O | -68 |
| NCc1nc(C(N)=O)co1 + C -> CN + Cc1nc(C(N)=O)co1 | 13 |
| NCc1nc(C(N)=O)co1 + C -> Cc1coc(CN)n1 + NC=O | 40 |
| NCc1nc(O)co1 + O[N+](=O)[O-] -> NCc1nc(O)c([N+](=O)[O-])o1 + O | -117 |
| NCc1nc(O)co1 + ClCl -> NC(Cl)c1nc(O)co1 + Cl | -131 |
| NCc1nc(O)co1 + ClCl -> NCc1nc(O)c(Cl)o1 + Cl | -102 |
| NCc1nc(O)co1 + C -> CN + Cc1nc(O)co1 | 14 |
| NCc1nc(S)co1 + O[N+](=O)[O-] -> NCc1nc(S)c([N+](=O)[O-])o1 + O | -107 |
| NCc1nc(S)co1 + ClCl -> NC(Cl)c1nc(S)co1 + Cl | -132 |
| NCc1nc(S)co1 + ClCl -> NCc1nc(S)c(Cl)o1 + Cl | -106 |